# Geometry and vibrations of C[C@H]1OCNC[C@H]1O, C5H11NO2 (calculated, isolated molecules, Å, at the energy minimum)

19
C5H11NO2
C 2.303 0.390 -0.109
C 0.852 0.145 -0.436
O 0.587 -1.237 -0.191
C -0.743 -1.565 -0.497
N -1.642 -0.819 0.360
C -1.539 0.606 0.061
C -0.107 1.006 0.390
O 0.130 0.865 1.775
H 2.937 -0.252 -0.717
H 2.484 0.182 0.942
H 2.561 1.430 -0.307
H 0.659 0.353 -1.498
H -0.862 -2.630 -0.314
H -0.923 -1.350 -1.564
H -2.590 -1.156 0.267
H -1.752 0.831 -0.995
H -2.231 1.164 0.689
H 0.059 2.056 0.146
H -0.184 -0.019 1.999

Harmonic vibrations (cm^-1): 148, 202, 216, 257, 328, 347, 417, 443, 470, 568, 604, 720, 787, 858, 902, 931, 964, 1012, 1045, 1089, 1098, 1135, 1156, 1176, 1197, 1250, 1286, 1312, 1342, 1350, 1381, 1392, 1423, 1430, 1442, 1471, 1492, 1500, 1506, 1523, 2910, 2958, 2970, 3053, 3076, 3108, 3120, 3131, 3150, 3555, 3770
Zero-point energy: 4.586 eV
Entropy at 298.15 K (vibrations below 60 cm^-1 counted as 60): 352.5 J/(mol K)
Rotational constants (GHz): 2.972, 2.125, 1.530